## Heats of reaction, calculated (isolated molecules, 298.15 K, machine-learned potential, ±3 kJ/mol)

| reaction | type | ΔH (kJ/mol) | Gibbs energy of reaction (kJ/mol) |
| --- | --- | --- | --- |
| NC(CS)CCl + water, O -> NC(CO)CS + hydrogen chloride, Cl | exchange of chlorine for hydroxyl | 21.2 | 23.1 |
| NC(CS)CCl + methane, C -> chloroethane, CCCl + NCCS | exchange of groups with methane | 25.3 | 15.2 |
| NC(CS)CCl + chlorine, ClCl -> NC(CS)C(Cl)Cl + hydrogen chloride, Cl | chlorination of a saturated carbon | -113.5 | -110.9 |
| NC(CS)CCl + methane, C -> CCS + NCCCl | exchange of groups with methane | 26.7 | 16.1 |
| FC(F)(F)c1cc(C2CC2)no1 + nitric acid, O[N+](=O)[O-] -> O=[N+]([O-])c1c(C2CC2)noc1C(F)(F)F + water, O | nitration of the aromatic ring with nitric acid | -80.0 | -72.5 |
| FC(F)(F)c1cc(C2CC2)no1 + chlorine, ClCl -> FC(F)(F)c1cc(C2(Cl)CC2)no1 + hydrogen chloride, Cl | chlorination of a saturated carbon | -114.1 | -110.4 |
| FC(F)(F)c1cc(C2CC2)no1 + chlorine, ClCl -> FC(F)(F)c1cc(C2CC2Cl)no1 + hydrogen chloride, Cl | chlorination of a saturated carbon | -109.9 | -106.6 |
| FC(F)(F)c1cc(C2CC2)no1 + hydrogen, [H][H] -> CCCc1cc(C(F)(F)F)on1 | opening of the three-membered ring with hydrogen | -151.9 | -119.5 |
| N#CCOC(=S)CCC(=O)O + water, O -> NC(=O)COC(=S)CCC(=O)O | addition of water to the C≡N bond | -99.8 | -50.5 |
| N#CCOC(=S)CCC(=O)O + chlorine, ClCl -> N#CCOC(=S)CC(Cl)C(=O)O + hydrogen chloride, Cl | chlorination of a saturated carbon | -102.1 | -99.9 |
| N#CCOC(=S)CCC(=O)O + methylamine, CN -> CNC(=O)CCC(=S)OCC#N + water, O | condensation of the acid with methylamine | -31.7 | -27.3 |
| N#CCOC(=S)CCC(=O)O + methane, C -> acetonitrile, CC#N + COC(=S)CCC(=O)O | exchange of groups with methane | -12.0 | -19.5 |
| NCC1CC(CO)C(=O)O1 + chlorine, ClCl -> NCC1CC(C(O)Cl)C(=O)O1 + hydrogen chloride, Cl | chlorination of a saturated carbon | -140.5 | -136.6 |
| NCC1CC(CO)C(=O)O1 + chlorine, ClCl -> NCC1(Cl)CC(CO)C(=O)O1 + hydrogen chloride, Cl | chlorination of a saturated carbon | -134.9 | -132.9 |
| NCC1CC(CO)C(=O)O1 + methane, C -> CC1CC(CO)C(=O)O1 + methylamine, CN | exchange of groups with methane | 22.1 | 13.3 |
| NCC1CC(CO)C(=O)O1 + methane, C -> CC1CC(CN)OC1=O + methanol, CO | exchange of groups with methane | 31.3 | 20.4 |
| C#CCCC(=O)C=CC=O + hydrogen chloride, Cl -> C#CCCC(=O)C(Cl)CC=O | addition of hydrogen chloride to the C=C bond | -53.0 | -6.9 |
| C#CCCC(=O)C=CC=O + hydrogen, [H][H] -> C#CCCC(O)C=CC=O | hydrogenation of the C=O bond | -59.8 | -21.9 |
| C#CCCC(=O)C=CC=O + hydrogen cyanide, C#N -> C#CCCC(=O)C=CC(O)C#N | addition of hydrogen cyanide to the carbonyl group | -42.6 | 3.4 |
| C#CCCC(=O)C=CC=O + hydrogen cyanide, C#N -> C#CCCC(O)(C#N)C=CC=O | addition of hydrogen cyanide to the carbonyl group | -33.6 | 16.6 |
| CC(=O)N1COCC2CNCCCC21 + chlorine, ClCl -> CC(=O)N1COCC2CNCCC(Cl)C21 + hydrogen chloride, Cl | chlorination of a saturated carbon | -128.5 | -126.1 |
| CC(=O)N1COCC2CNCCCC21 + chlorine, ClCl -> CC(=O)N1COCC2CNC(Cl)CCC21 + hydrogen chloride, Cl | chlorination of a saturated carbon | -143.3 | -140.1 |
| CC(=O)N1COCC2CNCCCC21 + methane, C -> ethane, CC + O=CN1COCC2CNCCCC21 | exchange of groups with methane | 23.2 | 20.1 |
| CC(=N)OCc1ccco1 + nitric acid, O[N+](=O)[O-] -> CC(=N)OCc1ccc([N+](=O)[O-])o1 + water, O | nitration of the aromatic ring with nitric acid | -108.9 | -101.9 |
| CC(=N)OCc1ccco1 + nitric acid, O[N+](=O)[O-] -> CC(=N)OCc1occc1[N+](=O)[O-] + water, O | nitration of the aromatic ring with nitric acid | -112.5 | -106.1 |
| CC(=N)OCc1ccco1 + chlorine, ClCl -> CC(=N)OC(Cl)c1ccco1 + hydrogen chloride, Cl | chlorination of a saturated carbon | -118.1 | -116.1 |
| CC(=N)OCc1ccco1 + hydrogen, [H][H] -> CC(N)OCc1ccco1 | hydrogenation of the C=N bond | -51.4 | -14.2 |
| CC(C)(C)C(CF)CCF + chlorine, ClCl -> CC(C)(C)C(Cl)(CF)CCF + hydrogen chloride, Cl | chlorination of a saturated carbon | -122.4 | -118.2 |
| CC(C)(C)C(CF)CCF + methane, C -> CC(CF)C(C)(C)C + CCF | exchange of groups with methane | 7.2 | -2.8 |
| CC(C)(C)C(CF)CCF + methane, C -> CC(C)(C)CCCF + CCF | exchange of groups with methane | 2.6 | -9.4 |
| CC(C)(C)C(CF)CCF + chlorine, ClCl -> CC(C)(C)C(CF)C(Cl)CF + hydrogen chloride, Cl | chlorination of a saturated carbon | -116.4 | -112.7 |
| O=C(CBr)c1cccc([N+](=O)[O-])c1 + hydrogen cyanide, C#N -> N#CC(O)(CBr)c1cccc([N+](=O)[O-])c1 | addition of hydrogen cyanide to the carbonyl group | -40.2 | 7.5 |
| O=C(CBr)c1cccc([N+](=O)[O-])c1 + ammonia, N -> NCC(=O)c1cccc([N+](=O)[O-])c1 + hydrogen bromide, Br | exchange of bromine for amino | 6.8 | 6.2 |
| O=C(CBr)c1cccc([N+](=O)[O-])c1 + methane, C -> bromoethane, CCBr + O=Cc1cccc([N+](=O)[O-])c1 | exchange of groups with methane | 20.6 | 9.9 |
| O=C(CBr)c1cccc([N+](=O)[O-])c1 + methanol, CO -> COC(O)(CBr)c1cccc([N+](=O)[O-])c1 | addition of methanol to the carbonyl group | -48.5 | 6.3 |
| C=CC=C(C=O)c1ccc([N+](=O)[O-])cc1 + hydrogen bromide, Br -> C=CC(Br)C(C=O)c1ccc([N+](=O)[O-])cc1 | addition of hydrogen bromide to the C=C bond | -24.6 | 20.1 |
| C=CC=C(C=O)c1ccc([N+](=O)[O-])cc1 + hydrogen peroxide, OO -> C=CC=C(C(=O)O)c1ccc([N+](=O)[O-])cc1 + water, O | oxidation of the C(=O)-H group with hydrogen peroxide | -354.6 | -350.0 |
| C=CC=C(C=O)c1ccc([N+](=O)[O-])cc1 + hydrogen, [H][H] -> C=CCC(C=O)c1ccc([N+](=O)[O-])cc1 | hydrogenation of the C=C bond | -81.0 | -47.5 |
| C=CC=C(C=O)c1ccc([N+](=O)[O-])cc1 + water, O -> C=CCC(O)(C=O)c1ccc([N+](=O)[O-])cc1 | addition of water to the C=C bond | -14.5 | 32.9 |
| COC(=O)c1ccc(OC)nc1 + chlorine, ClCl -> COC(=O)c1ccc(OCCl)nc1 + hydrogen chloride, Cl | chlorination of a saturated carbon | -121.2 | -118.0 |
| COC(=O)c1ccc(OC)nc1 + nitric acid, O[N+](=O)[O-] -> COC(=O)c1cnc(OC)cc1[N+](=O)[O-] + water, O | nitration of the aromatic ring with nitric acid | -89.8 | -83.9 |
| COC(=O)c1ccc(OC)nc1 + chlorine, ClCl -> COc1ccc(C(=O)OCCl)cn1 + hydrogen chloride, Cl | chlorination of a saturated carbon | -111.7 | -109.7 |
| COC(=O)c1ccc(OC)nc1 + nitric acid, O[N+](=O)[O-] -> COC(=O)c1ccc(OC)nc1[N+](=O)[O-] + water, O | nitration of the aromatic ring with nitric acid | -98.9 | -92.7 |
| N#CCNC(=O)C(N)Cl + methane, C -> hydrogen cyanide, C#N + CCNC(=O)C(N)Cl | exchange of groups with methane | 16.7 | 15.1 |
| N#CCNC(=O)C(N)Cl + chlorine, ClCl -> N#CCNC(=O)C(N)(Cl)Cl + hydrogen chloride, Cl | chlorination of a saturated carbon | -109.6 | -105.1 |
| N#CCNC(=O)C(N)Cl + water, O -> N#CCNC(=O)C(N)O + hydrogen chloride, Cl | exchange of chlorine for hydroxyl | -6.6 | -2.1 |
| N#CCNC(=O)C(N)Cl + chlorine, ClCl -> N#CC(Cl)NC(=O)C(N)Cl + hydrogen chloride, Cl | chlorination of a saturated carbon | -101.3 | -98.1 |